**Conformers (computed, gas phase, atoms numbered as in the SMILES, hydrogens last, machine-learned potential, ±0.1 kcal/mol)**

CC[C@H]1C[C@H]([Si](C)(C)C)[C@@](C)(C#N)[C@@]1(CCO)C(=O)CC(N)=O

conformer,shape,energy above the lowest (kcal/mol)
1,C1-C2-C3-C4 63°; C4-C5-Si6-C7 63°; C10-C14-C15-C16 58°; C14-C15-C16-O17 53°; C15-C16-O17-H49 -108°; hydrogen bond N22-H···O19 2.05 Å,0.00
2,C1-C2-C3-C4 64°; C4-C5-Si6-C7 -54°; C10-C14-C15-C16 69°; C14-C15-C16-O17 -82°; C15-C16-O17-H49 96°; hydrogen bond O17-H···N13 2.26 Å; hydrogen bond N22-H···O19 2.04 Å,2.28
3,C1-C2-C3-C4 66°; C4-C5-Si6-C7 -176°; C10-C14-C15-C16 63°; C14-C15-C16-O17 -76°; C15-C16-O17-H49 101°,3.28
4,C1-C2-C3-C4 74°; C4-C5-Si6-C7 -51°; C10-C14-C15-C16 180°; C14-C15-C16-O17 84°; C15-C16-O17-H49 -180°; hydrogen bond N22-H···O19 2.14 Å,3.53
5,C1-C2-C3-C4 176°; C4-C5-Si6-C7 -177°; C10-C14-C15-C16 56°; C14-C15-C16-O17 -177°; C15-C16-O17-H49 -72°; hydrogen bond N22-H···O19 2.28 Å,5.45

CC[C@H]1C[C@@H]([Si](C)(C)C)[C@@](C)(C#N)[C@]1(CCO)C(=O)CC(N)=O

conformer,shape,energy above the lowest (kcal/mol)
1,C1-C2-C3-C4 72°; C4-C5-Si6-C7 -54°; C10-C14-C15-C16 -175°; C14-C15-C16-O17 153°; C15-C16-O17-H49 -75°; hydrogen bond O17-H···O23 2.01 Å,0.00
2,C1-C2-C3-C4 77°; C4-C5-Si6-C7 50°; C10-C14-C15-C16 173°; C14-C15-C16-O17 63°; C15-C16-O17-H49 -171°; hydrogen bond N22-H···O19 2.04 Å,2.60
3,C1-C2-C3-C4 78°; C4-C5-Si6-C7 -173°; C10-C14-C15-C16 178°; C14-C15-C16-O17 55°; C15-C16-O17-H49 -92°; hydrogen bond N22-H···O19 2.07 Å,3.22
4,C1-C2-C3-C4 78°; C4-C5-Si6-C7 -171°; C10-C14-C15-C16 -176°; C14-C15-C16-O17 62°; C15-C16-O17-H49 41°; hydrogen bond O17-H···O19 2.21 Å; hydrogen bond N22-H···O17 1.98 Å,4.28
5,C1-C2-C3-C4 66°; C4-C5-Si6-C7 61°; C10-C14-C15-C16 57°; C14-C15-C16-O17 -155°; C15-C16-O17-H49 72°,5.74

C#CCN(C=O)CP(C)C

conformer,shape,energy above the lowest (kcal/mol)
1,C2-C3-N4-C5 -110°; C3-N4-C5-O6 180°; C3-N4-C7-P8 78°; N4-C7-P8-C9 -178°,0.00
2,C2-C3-N4-C5 -82°; C3-N4-C5-O6 175°; C3-N4-C7-P8 -65°; N4-C7-P8-C9 -167°,1.96
3,C2-C3-N4-C5 -123°; C3-N4-C5-O6 -175°; C3-N4-C7-P8 -98°; N4-C7-P8-C9 -86°,2.50

CS(=O)(=O)C/N=C/CC#N

conformer,shape,energy above the lowest (kcal/mol)
1,C1-S2-C5-N6 61°; S2-C5-N6-C7 99°; N6-C7-C8-C9 -130°,0.00
2,C1-S2-C5-N6 60°; S2-C5-N6-C7 104°; N6-C7-C8-C9 136°,0.93
3,C1-S2-C5-N6 59°; S2-C5-N6-C7 100°; N6-C7-C8-C9 130°,0.94

CS(=O)(=O)C/N=C\CC#N

conformer,shape,energy above the lowest (kcal/mol)
1,C1-S2-C5-N6 -57°; S2-C5-N6-C7 -91°; N6-C7-C8-C9 -167°,0.00
2,C1-S2-C5-N6 -59°; S2-C5-N6-C7 -87°; N6-C7-C8-C9 -149°,0.03
3,C1-S2-C5-N6 179°; S2-C5-N6-C7 -85°; N6-C7-C8-C9 -135°,3.53

NCOC(=O)c1snnc1Br

conformer,shape,energy above the lowest (kcal/mol)
1,H12-N1-C2-O3 60°; N1-C2-O3-C4 72°; C2-O3-C4-O5 1°; O3-C4-C6-S7 -179°,0.00
2,H12-N1-C2-O3 -62°; N1-C2-O3-C4 -180°; C2-O3-C4-O5 0°; O3-C4-C6-S7 0°,1.12
3,H12-N1-C2-O3 62°; N1-C2-O3-C4 -179°; C2-O3-C4-O5 0°; O3-C4-C6-S7 180°,1.31
4,H12-N1-C2-O3 130°; N1-C2-O3-C4 71°; C2-O3-C4-O5 3°; O3-C4-C6-S7 4°,2.32
5,H12-N1-C2-O3 -128°; N1-C2-O3-C4 -70°; C2-O3-C4-O5 -3°; O3-C4-C6-S7 179°,2.83